# Computed reaction enthalpies from bond strengths (isolated molecules, 298.15 K, bond dissociation enthalpies in kJ/mol, ±3 kJ/mol)

Cc1ccc(C(O)CC(=O)CCl)cc1 + F (hydrogen fluoride) -> O=C(F)CCl + Cc1ccc(C(C)O)cc1; broken C-C in Cc1ccc(C(O)CC(=O)CCl)cc1 362.2, F-H in F (hydrogen fluoride) 570.3; formed C-F in O=C(F)CCl 492.9, C-H in Cc1ccc(C(C)O)cc1 431.5; ΔH 932.5 - 924.4 = 8.1 kJ/mol

Cc1ccc(C(O)CC(=O)C[SiH3])cc1 + CCl (chloromethane) -> C (methane) + O=C(C[SiH3])CC(O)c1ccc(CCl)cc1; broken H-C in Cc1ccc(C(O)CC(=O)C[SiH3])cc1 376.9, C-Cl in CCl (chloromethane) 349.7; formed H-C in C (methane) 438.0, C-Cl in O=C(C[SiH3])CC(O)c1ccc(CCl)cc1 302.1; ΔH 726.6 - 740.1 = -13.5 kJ/mol